Calculated vibrations of COc1ccc([C@H](Br)Cc2ccc(F)cc2)cc1, C15H14BrFO (gas phase, harmonic)

Harmonic vibrations (cm^-1): 18, 26, 47, 58, 72, 99, 139, 144, 170, 195, 242, 268, 320, 331, 372, 419, 421, 427, 435, 464, 485, 535, 542, 560, 639, 645, 682, 726, 734, 745, 792, 824, 830, 833, 845, 851, 867, 945, 953, 964, 977, 980, 1029, 1035, 1051, 1082, 1111, 1128, 1173, 1178, 1183, 1194, 1199, 1214, 1228, 1239, 1265, 1287, 1318, 1323, 1337, 1339, 1345, 1384, 1449, 1456, 1480, 1490, 1507, 1517, 1552, 1555, 1630, 1643, 1658, 1663, 3024, 3059, 3093, 3102, 3117, 3162, 3175, 3176, 3178, 3185, 3206, 3215, 3215, 3221
Zero-point energy: 664 kJ/mol
Entropy at 298.15 K (vibrations below 60 cm^-1 counted as 60): 551.1 J/(mol K)
Rotational constants (GHz): 0.299, 0.251, 0.148